**Conformers, calculated (gas phase, atoms numbered as in the SMILES, hydrogens last, machine-learned potential, ±0.004 eV)**

CC(C)(C)c1csc(Br)n1:

| conformer | shape | ΔE (eV) |
| --- | --- | --- |
| 1 | C1-C2-C5-C6 0° | 0.000 |
| 2 | C1-C2-C5-C6 180° | 0.100 |

CC(C)(C)c1csc(C(=O)O)n1:

| conformer | shape | ΔE (eV) |
| --- | --- | --- |
| 1 | C1-C2-C5-C6 0°; S7-C8-C9-O10 0°; C8-C9-O11-H23 0°; hydrogen bond O11-H···N12 2.11 Å | 0.000 |
| 2 | C1-C2-C5-C6 -180°; S7-C8-C9-O10 0°; C8-C9-O11-H23 0°; hydrogen bond O11-H···N12 2.11 Å | 0.078 |
| 3 | C1-C2-C5-C6 0°; S7-C8-C9-O10 0°; C8-C9-O11-H23 180° | 0.086 |
| 4 | C1-C2-C5-C6 0°; S7-C8-C9-O10 179°; C8-C9-O11-H23 180° | 0.126 |
| 5 | C1-C2-C5-C6 -180°; S7-C8-C9-O10 0°; C8-C9-O11-H23 180° | 0.169 |

CC(C)(C)c1csc(C2CC2)n1:

| conformer | shape | ΔE (eV) |
| --- | --- | --- |
| 1 | C1-C2-C5-C6 -1°; S7-C8-C9-C10 147° | 0.000 |
| 2 | C1-C2-C5-C6 -1°; S7-C8-C9-C10 -30° | 0.051 |

CC(C)(C)c1csc(C=O)n1:

| conformer | shape | ΔE (eV) |
| --- | --- | --- |
| 1 | C1-C2-C5-C6 0°; S7-C8-C9-O10 0° | 0.000 |
| 2 | C1-C2-C5-C6 180°; S7-C8-C9-O10 0° | 0.080 |
| 3 | C1-C2-C5-C6 -121°; S7-C8-C9-O10 -179° | 0.168 |
| 4 | C1-C2-C5-C6 -180°; S7-C8-C9-O10 -179° | 0.251 |

CC(C)(C)c1csc(CN)n1:

| conformer | shape | ΔE (eV) |
| --- | --- | --- |
| 1 | C1-C2-C5-C6 120°; S7-C8-C9-N10 158°; C8-C9-N10-H24 -63° | 0.000 |
| 2 | C1-C2-C5-C6 0°; S7-C8-C9-N10 101°; C8-C9-N10-H24 60° | 0.041 |
| 3 | C1-C2-C5-C6 1°; S7-C8-C9-N10 -67°; C8-C9-N10-H24 -177° | 0.099 |
| 4 | C1-C2-C5-C6 -59°; S7-C8-C9-N10 179°; C8-C9-N10-H24 57° | 0.106 |

CC(C)(C)c1csc(N)n1:

| conformer | shape | ΔE (eV) |
| --- | --- | --- |
| 1 | C1-C2-C5-C6 0°; S7-C8-N9-H21 165° | 0.000 |
| 2 | C1-C2-C5-C6 -180°; S7-C8-N9-H21 -35° | 0.112 |